Conformers (calculated, gas phase, atoms numbered as in the SMILES, hydrogens last, machine-learned potential, ±0.004 eV)

C[S@](=O)[C@@H]1CC[C@@H](C=O)C1

conformer: shape | ΔE (eV)
1: C1-S2-C4-C5 -179°; C6-C7-C8-O9 109° | 0.000
2: C1-S2-C4-C5 -178°; C6-C7-C8-O9 -2° | 0.044
3: C1-S2-C4-C5 178°; C6-C7-C8-O9 116° | 0.059
4: C1-S2-C4-C5 -180°; C6-C7-C8-O9 9° | 0.079
5: C1-S2-C4-C5 -82°; C6-C7-C8-O9 -2° | 0.091

COC(=O)c1conc1P(C)C

1: C1-O2-C3-O4 0°; O2-C3-C5-C6 -4°; N8-C9-P10-C11 -112° | 0.000
2: C1-O2-C3-O4 -2°; O2-C3-C5-C6 177°; N8-C9-P10-C11 -108° | 0.031
3: C1-O2-C3-O4 0°; O2-C3-C5-C6 0°; N8-C9-P10-C11 -128° | 0.097